# Electron affinities of radicals, computed (isolated molecules, 298.15 K, ±0.5 kcal/mol)

| radical | anion | electron affinity (kcal/mol) |
| --- | --- | --- |
| [C]#Cc1ccncc1C1CC1 | [C-]#Cc1ccncc1C1CC1 | 83.3 |